## Computed enthalpies of isomers (isolated molecules, 298.15 K)

### C12H12O5 (±1.1 kJ/mol)

{"isomer": "CC(=O)O[C@H]1C(=O)OC[C@@H]1Oc1ccccc1", "enthalpy_above_the_lowest_of_these_kj_per_mol": 0.0}
{"isomer": "CC(=O)O[C@H]1C(=O)OC[C@H]1Oc1ccccc1", "enthalpy_above_the_lowest_of_these_kj_per_mol": 0.1}

### C9H16N3P (±2 kJ/mol)

{"isomer": "CP(C)CC(C)(C)c1ccnnn1", "enthalpy_above_the_lowest_of_these_kj_per_mol": 0.0}
{"isomer": "C[P@](CCN)[C@@H]1C[C@H]2C[C@H]2N1C#N", "enthalpy_above_the_lowest_of_these_kj_per_mol": 6.1}